Electron affinities of radicals (calculated, isolated molecules, 298.15 K, from a machine-learned potential, ±1.8 kJ/mol)

radical,anion,electron affinity (kJ/mol)
NCC=C[S],NCC=C[S-],226
C1=NC=C(C2CC2)[N]1,c1ncc(C2CC2)[n-]1,233